Isomers of C6H6FNO2, calculated (isolated molecules, 298.15 K, machine-learned potential, ±0.2 kcal/mol):

isomer,enthalpy above the lowest of these (kcal/mol)
N#CCOC(=O)/C=C\CF,1.0
N#CCOC(=O)/C=C/CF,0.0